Enthalpies of isomers (computed, isolated molecules, 298.15 K, ±0.011 eV)

C11H15N3O4S:

| isomer | enthalpy above the lowest of these (eV) |
| --- | --- |
| CO[C@H]1C[C@H]2[C@@H]1CO[C@H]2NS(=O)(=O)c1ccncn1 | 0.000 |
| CO[C@H]1C[C@H]2[C@@H]1CO[C@@H]2NS(=O)(=O)c1ccncn1 | 0.060 |

C8H10O2:

| isomer | enthalpy above the lowest of these (eV) |
| --- | --- |
| CC(=O)/C=C/C=C/[C@H]1CO1 | 0.000 |
| CC(=O)/C=C\C=C\[C@H]1CO1 | 0.071 |
| CC(=O)/C=C/C=C\[C@H]1CO1 | 0.075 |
| CC(=O)/C=C\C=C/[C@H]1CO1 | 0.171 |